Bond lengths and angles (calculated, isolated molecules, atoms numbered as in the SMILES, hydrogens last):

**CC[C@@H](c1nc(F)nnc1CO)[C@@H]1C[C@H](NN)O[C@H]1O**

bond     length (Å)
C1-C2    1.524
C2-C3    1.539
C3-C4    1.505
C4:N5    1.325
N5:C6    1.320
C6-F7    1.319
C6:N8    1.312
N8:N9    1.335
N9:C10   1.326
C10-C11  1.504
C11-O12  1.419
C3-C13   1.543
C13-C14  1.523
C14-C15  1.516
C15-N16  1.427
N16-N17  1.425
C15-O18  1.443
O18-C19  1.408
C19-O20  1.410
C10:C4   1.414
C19-C13  1.532

angle       value (degrees)
C1-C2-C3    112.0
C2-C3-C4    112.4
C2-C3-C13   113.8
C4-C3-C13   108.3
C3-C4-N5    117.8
C3-C4-C10   123.3
N5-C4-C10   118.8
C4-N5-C6    115.0
N5-C6-F7    115.4
N5-C6-N8    129.4
F7-C6-N8    115.2
C6-N8-N9    115.8
N8-N9-C10   119.8
N9-C10-C11  115.1

**COC(=O)CC(=O)c1cccc(C(N)=O)c1**

bond     length (Å)
C1-O2    1.434
O2-C3    1.334
C3=O4    1.208
C3-C5    1.510
C5-C6    1.529
C6=O7    1.211
C6-C8    1.489
C8:C9    1.396
C9:C10   1.388
C10:C11  1.392
C11:C12  1.392
C12-C13  1.497
C13-N14  1.362
C13=O15  1.217
C12:C16  1.391
C16:C8   1.393

angle        value (degrees)
C1-O2-C3     114.8
O2-C3-O4     123.8
O2-C3-C5     110.6
O4-C3-C5     125.6
C3-C5-C6     112.4
C5-C6-O7     120.2
C5-C6-C8     117.9
O7-C6-C8     121.8
C6-C8-C9     119.3
C6-C8-C16    121.1
C9-C8-C16    119.6
C8-C9-C10    119.9
C9-C10-C11   120.2
C10-C11-C12  120.1

**C=CC/C=C/[C@@H](OC=C)S(C)(=O)=O**

bond     length (Å)
C1=C2    1.332
C2-C3    1.504
C3-C4    1.494
C4=C5    1.332
C5-C6    1.493
C6-O7    1.398
O7-C8    1.374
C8=C9    1.326
C6-S10   1.821
S10-C11  1.764
S10=O12  1.435
S10=O13  1.435

angle        value (degrees)
C1-C2-C3     125.5
C2-C3-C4     113.8
C3-C4-C5     123.5
C4-C5-C6     123.7
C5-C6-O7     111.1
C5-C6-S10    110.0
O7-C6-S10    109.9
C6-O7-C8     116.6
O7-C8-C9     120.6
C6-S10-C11   103.4
C6-S10-O12   107.3
C6-S10-O13   107.1
C11-S10-O12  108.3
C11-S10-O13  109.3

**C[C@@H](c1ncc(NO)c(P(C)C)n1)c1nc(F)nn1C(F)(F)F**

bond     length (Å)
C1-C2    1.529
C2-C3    1.514
C3:N4    1.330
N4:C5    1.333
C5:C6    1.391
C6-N7    1.406
N7-O8    1.422
C6:C9    1.402
C9-P10   1.835
P10-C11  1.825
P10-C12  1.840
C9:N13   1.337
C2-C14   1.496
C14:N15  1.316
N15:C16  1.347
C16-F17  1.307
C16:N18  1.303
N18:N19  1.368
N19-C20  1.423
C20-F21  1.324
C20-F22  1.327
C20-F23  1.321
N13:C3   1.332
N19:C14  1.365

angle      value (degrees)
C1-C2-C3   110.2
C1-C2-C14  110.5
C3-C2-C14  110.6
C2-C3-N4   116.4
C2-C3-N13  117.5
N4-C3-N13  126.1
C3-N4-C5   116.5
N4-C5-C6   122.1
C5-C6-N7   122.9
C5-C6-C9   117.2
N7-C6-C9   119.8
C6-N7-O8   111.0
C6-C9-P10  120.2
C6-C9-N13  120.2